One bond to hydrogen stretched or pressed: calculated positions (Å) and forces (kcal/mol/Å, ±0.2); atoms in the order of the SMILES, hydrogens last

molecule                       bond    relaxed length (Å)  length (Å)  force on H, away from its neighbour (kcal/mol/Å)  energy above the relaxed shape (kcal/mol)
C=C(/C=C/CN)C(F)(F)F           N6–H18  1.010               1.112       -75.1                                             4.3
COC(=O)[C@@H]1C[C@@H]1c1cccs1  C1–H15  1.086               1.195       -61.6                                             3.7

C=C(/C=C/CN)C(F)(F)F:

18
positions, forces
C -1.590 1.323 1.695 0.1 -0.5 -0.2
C -0.755 1.164 0.662 0.0 -0.3 0.6
C -0.262 -0.152 0.261 0.4 0.4 -1.1
C 0.560 -0.417 -0.761 -1.1 -0.7 2.0
C 1.036 -1.792 -1.115 1.8 -1.9 -1.8
N 0.628 -2.793 -0.138 11.2 -65.1 -24.0
C -0.308 2.376 -0.109 -0.4 0.0 0.0
F 1.025 2.518 -0.079 -0.1 0.1 0.1
F -0.660 2.297 -1.400 0.0 0.0 -0.3
F -0.830 3.509 0.366 0.4 -0.1 -0.1
H -1.919 0.460 2.257 0.1 0.2 -0.1
H -1.952 2.294 1.991 -0.2 0.2 0.1
H -0.626 -0.978 0.858 -0.1 0.0 0.2
H 0.929 0.379 -1.394 0.4 0.4 -0.5
H 2.121 -1.744 -1.267 -0.1 0.3 -0.3
H 0.607 -2.068 -2.082 0.1 0.1 0.1
H 1.133 -2.657 0.728 2.1 -2.4 0.0
H 0.886 -3.811 -0.504 -14.6 69.3 25.1

COC(=O)[C@@H]1C[C@@H]1c1cccs1:

22
positions, forces
C -1.285 0.671 3.047 34.9 35.1 23.9
O -0.513 -0.389 2.471 -1.2 3.2 2.4
C 0.359 0.016 1.534 0.3 -0.4 -1.0
O 0.510 1.167 1.215 0.2 0.5 -0.3
C 1.067 -1.141 0.937 -0.1 0.0 0.6
C 2.192 -0.852 -0.012 0.3 -0.3 -0.4
C 0.899 -1.356 -0.567 0.2 -0.1 0.1
C 0.023 -0.475 -1.365 0.0 -0.1 -0.1
C 0.370 0.537 -2.214 0.2 0.0 0.1
C -0.753 1.164 -2.820 -0.1 0.6 -0.5
C -1.935 0.616 -2.418 -0.3 0.3 -0.1
S -1.690 -0.658 -1.300 0.3 0.0 -0.1
H -1.874 1.163 2.278 1.6 1.9 0.5
H -1.929 0.198 3.779 1.5 1.0 1.2
H -0.569 1.474 3.567 -37.4 -41.1 -26.7
H 1.094 -2.032 1.545 0.0 0.1 -0.1
H 3.039 -1.520 -0.006 -0.2 0.2 0.1
H 2.407 0.197 -0.154 -0.1 0.0 0.0
H 0.878 -2.402 -0.844 -0.1 0.1 0.1
H 1.396 0.825 -2.390 -0.2 -0.1 0.1
H -0.685 1.983 -3.520 0.0 -0.5 0.5
H -2.933 0.892 -2.715 0.2 -0.1 0.0